**Reaction thermochemistry, computed (gas phase, 298.15 K, ±3 kJ/mol)**

| reaction | type | ΔH (kJ/mol) | ΔG (kJ/mol) |
| --- | --- | --- | --- |
| CC(C)(C)N1CC(C(=O)O)CC1=O + ClCl -> CC(C)(C)N1CC(Cl)(C(=O)O)CC1=O + Cl | chlorination of a saturated carbon | -112 | -108 |
| CC(C)(C)N1CC(C(=O)O)CC1=O + ClCl -> CC(C)(C)N1C(=O)CC(C(=O)O)C1Cl + Cl | chlorination of a saturated carbon | -141 | -137 |
| CC(C)(C)N1CC(C(=O)O)CC1=O -> CC(C)(C)N1CCCC1=O + O=C=O | loss of carbon dioxide | -27 | -72 |
| CC(C)(C)N1CC(C(=O)O)CC1=O + C -> CC + CC(C)N1CC(C(=O)O)CC1=O | exchange of groups with methane | 13 | 5 |
| CC(C)(C)N1CC(C(=O)O)CC1=O + CN -> CNC(=O)C1CC(=O)N(C(C)(C)C)C1 + O | condensation of the acid with methylamine | -29 | -26 |
| CC(C)(C)N1CC(C(=O)O)CC1=O + CO -> COC(=O)C1CC(=O)N(C(C)(C)C)C1 + O | esterification with methanol | -22 | -16 |
| NC=Cc1ccc([N+](=O)[O-])cc1 + C=CC=C -> NC1CC=CCC1c1ccc([N+](=O)[O-])cc1 | Diels-Alder reaction with 1,3-butadiene | -140 | -76 |
| NC=Cc1ccc([N+](=O)[O-])cc1 + [H][H] -> NCCc1ccc([N+](=O)[O-])cc1 | hydrogenation of the C=C bond | -88 | -51 |
| NC=Cc1ccc([N+](=O)[O-])cc1 + Br -> NC(Br)Cc1ccc([N+](=O)[O-])cc1 | addition of hydrogen bromide to the C=C bond | -60 | -12 |
| NC=Cc1ccc([N+](=O)[O-])cc1 + O -> NCC(O)c1ccc([N+](=O)[O-])cc1 | addition of water to the C=C bond | -18 | 31 |
| NC=Cc1ccc([N+](=O)[O-])cc1 + ClCl -> NC=Cc1ccc([N+](=O)[O-])c(Cl)c1 + Cl | chlorination of the aromatic ring | -93 | -89 |
| NC=Cc1ccc([N+](=O)[O-])cc1 + 3 [H][H] -> NC=Cc1ccc(N)cc1 + 2 O | reduction of the nitro group with hydrogen | -451 | -436 |
| NC=Cc1ccc([N+](=O)[O-])cc1 + O -> NC(O)Cc1ccc([N+](=O)[O-])cc1 | addition of water to the C=C bond | -36 | 14 |
| NC=Cc1ccc([N+](=O)[O-])cc1 + BrBr -> NC(Br)C(Br)c1ccc([N+](=O)[O-])cc1 | addition of bromine to the C=C bond | -98 | -47 |
| NC1CCSCC1F + ClCl -> NC1(Cl)CCSCC1F + Cl | chlorination of a saturated carbon | -146 | -141 |
| NC1CCSCC1F + OO -> NC1CCS(=O)CC1F + O | oxidation of the sulfur atom with hydrogen peroxide | -218 | -211 |
| NC1CCSCC1F + ClCl -> NC1CCSC(Cl)C1F + Cl | chlorination of a saturated carbon | -112 | -110 |
| C=CC1CCC(C(C)=O)CC1NC(C)=O + O -> CC(=O)NC1CC(C(C)=O)CCC1C(C)O | addition of water to the C=C bond | -35 | 11 |
| C=CC1CCC(C(C)=O)CC1NC(C)=O + O -> CC(=O)NC1CC(C(C)=O)CCC1CCO | addition of water to the C=C bond | -25 | 23 |
| C=CC1CCC(C(C)=O)CC1NC(C)=O + O -> C=CC1CCC(C(C)(O)O)CC1NC(C)=O | hydration of the carbonyl group | -12 | 37 |
| C=CC1CCC(C(C)=O)CC1NC(C)=O + C -> C=CC1CCC(C=O)CC1NC(C)=O + CC | exchange of groups with methane | 47 | 40 |
| C=CC1CCC(C(C)=O)CC1NC(C)=O + [H][H] -> C=CC1CCC(C(C)O)CC1NC(C)=O | hydrogenation of the C=O bond | -45 | -9 |
| C=CC1CCC(C(C)=O)CC1NC(C)=O + [H][H] -> CCC1CCC(C(C)=O)CC1NC(C)=O | hydrogenation of the C=C bond | -119 | -84 |
| C=CC1CCC(C(C)=O)CC1NC(C)=O + ClCl -> C=CC1CCC(C(=O)CCl)CC1NC(C)=O + Cl | chlorination of a saturated carbon | -93 | -92 |
| C=CC1CCC(C(C)=O)CC1NC(C)=O + BrBr -> CC(=O)NC1CC(C(C)=O)CCC1C(Br)CBr | addition of bromine to the C=C bond | -114 | -65 |
| COC(=O)C1CCC(Cc2ccccc2)C1 + O[N+](=O)[O-] -> COC(=O)C1CCC(Cc2ccccc2[N+](=O)[O-])C1 + O | nitration of the aromatic ring with nitric acid | -117 | -109 |
| COC(=O)C1CCC(Cc2ccccc2)C1 + O -> CO + O=C(O)C1CCC(Cc2ccccc2)C1 | hydrolysis of the C(=O)-O bond | 20 | 17 |
| COC(=O)C1CCC(Cc2ccccc2)C1 + C -> COC(=O)C1CCC(C)C1 + Cc1ccccc1 | exchange of groups with methane | 14 | 0 |
| COC(=O)C1CCC(Cc2ccccc2)C1 + ClCl -> COC(=O)C1(Cl)CCC(Cc2ccccc2)C1 + Cl | chlorination of a saturated carbon | -119 | -116 |
| COC(=O)C1CCC(Cc2ccccc2)C1 + ClCl -> COC(=O)C1CCC(Cc2cccc(Cl)c2)C1 + Cl | chlorination of the aromatic ring | -124 | -120 |
| COC(=O)C1CCC(Cc2ccccc2)C1 + O[N+](=O)[O-] -> COC(=O)C1CCC(Cc2cccc([N+](=O)[O-])c2)C1 + O | nitration of the aromatic ring with nitric acid | -129 | -121 |
| COC(=O)C1CCC(Cc2ccccc2)C1 + C -> CC1CCC(Cc2ccccc2)C1 + COC=O | exchange of groups with methane | 41 | 30 |
| COC(=O)C1CCC(Cc2ccccc2)C1 + ClCl -> COC(=O)C1CC(Cc2ccccc2)CC1Cl + Cl | chlorination of a saturated carbon | -129 | -125 |
| C=Cc1cccnc1 + [H][H] -> CCc1cccnc1 | hydrogenation of the C=C bond | -119 | -83 |
| C=Cc1cccnc1 + O[N+](=O)[O-] -> C=Cc1cccnc1[N+](=O)[O-] + O | nitration of the aromatic ring with nitric acid | -109 | -104 |
| C=Cc1cccnc1 + Cl -> ClCCc1cccnc1 | addition of hydrogen chloride to the C=C bond | -53 | -10 |
| C=Cc1cccnc1 + BrBr -> BrCC(Br)c1cccnc1 | addition of bromine to the C=C bond | -109 | -61 |
| C=Cc1cccnc1 + Br -> BrCCc1cccnc1 | addition of hydrogen bromide to the C=C bond | -62 | -18 |
| C=Cc1cccnc1 + O[N+](=O)[O-] -> C=Cc1cncc([N+](=O)[O-])c1 + O | nitration of the aromatic ring with nitric acid | -119 | -113 |
| C=Cc1cccnc1 + Cl -> CC(Cl)c1cccnc1 | addition of hydrogen chloride to the C=C bond | -59 | -13 |
| C=Cc1cccnc1 + O -> OCCc1cccnc1 | addition of water to the C=C bond | -30 | 17 |
| Cc1cc2ccc(CO)cc2o1 + O[N+](=O)[O-] -> Cc1cc2cc([N+](=O)[O-])c(CO)cc2o1 + O | nitration of the aromatic ring with nitric acid | -127 | -117 |
| Cc1cc2ccc(CO)cc2o1 + O[N+](=O)[O-] -> Cc1oc2cc(CO)ccc2c1[N+](=O)[O-] + O | nitration of the aromatic ring with nitric acid | -118 | -113 |
| Cc1cc2ccc(CO)cc2o1 + ClCl -> Cc1oc2cc(CO)ccc2c1Cl + Cl | chlorination of the aromatic ring | -111 | -111 |
| Cc1cc2ccc(CO)cc2o1 + ClCl -> OCc1ccc2cc(CCl)oc2c1 + Cl | chlorination of a saturated carbon | -105 | -103 |
| Cc1cc2ccc(CO)cc2o1 + ClCl -> Cc1cc2ccc(C(O)Cl)cc2o1 + Cl | chlorination of a saturated carbon | -139 | -135 |
| Cc1cc2ccc(CO)cc2o1 -> Cc1cc2ccc(C=O)cc2o1 + [H][H] | loss of hydrogen from the alcohol | 54 | 19 |
| Cc1cc2ccc(CO)cc2o1 + ClCl -> Cc1cc2cc(Cl)c(CO)cc2o1 + Cl | chlorination of the aromatic ring | -124 | -120 |
| Cc1cc2ccc(CO)cc2o1 + C -> CO + Cc1ccc2cc(C)oc2c1 | exchange of groups with methane | 21 | 11 |
| C=CC1CCC(C(N)=O)C1 + ClCl -> C=CC1CC(Cl)C(C(N)=O)C1 + Cl | chlorination of a saturated carbon | -133 | -128 |
| C=CC1CCC(C(N)=O)C1 + C -> C=C + CC1CCC(C(N)=O)C1 | exchange of groups with methane | 22 | 19 |
| C=CC1CCC(C(N)=O)C1 + O -> CC(O)C1CCC(C(N)=O)C1 | addition of water to the C=C bond | -51 | -2 |
| C=CC1CCC(C(N)=O)C1 + Cl -> NC(=O)C1CCC(CCCl)C1 | addition of hydrogen chloride to the C=C bond | -62 | -16 |
| C=CC1CCC(C(N)=O)C1 + C -> C=CC1CCC(C)C1 + NC=O | exchange of groups with methane | 37 | 29 |
| C=CC1CCC(C(N)=O)C1 + BrBr -> NC(=O)C1CCC(C(Br)CBr)C1 | addition of bromine to the C=C bond | -125 | -75 |
| C=CC1CCC(C(N)=O)C1 + [H][H] -> CCC1CCC(C(N)=O)C1 | hydrogenation of the C=C bond | -124 | -88 |
| C=CC1CCC(C(N)=O)C1 + O -> NC(=O)C1CCC(CCO)C1 | addition of water to the C=C bond | -36 | 14 |
| CCCC(=O)CS(C)(=O)=O + [H][H] -> CCCC(O)CS(C)(=O)=O | hydrogenation of the C=O bond | -65 | -28 |
| CCCC(=O)CS(C)(=O)=O + CN -> CCCC(CS(C)(=O)=O)=NC + O | imine formation with methylamine | -4 | 0 |
| CCCC(=O)CS(C)(=O)=O + CO -> CCCC(O)(CS(C)(=O)=O)OC | addition of methanol to the carbonyl group | -47 | 9 |
| CCCC(=O)CS(C)(=O)=O + ClCl -> CS(=O)(=O)CC(=O)CCCCl + Cl | chlorination of a saturated carbon | -123 | -120 |
| CCCC(=O)CS(C)(=O)=O + C#N -> CCCC(O)(C#N)CS(C)(=O)=O | addition of hydrogen cyanide to the carbonyl group | -40 | 11 |
| CCCC(=O)CS(C)(=O)=O + O -> CCCC(O)(O)CS(C)(=O)=O | hydration of the carbonyl group | -34 | 17 |
| CCCC(=O)CS(C)(=O)=O + NO -> CCCC(CS(C)(=O)=O)=NO + O | oxime formation | -47 | -40 |
| CCCC(=O)CS(C)(=O)=O + ClCl -> CCCC(=O)CS(=O)(=O)CCl + Cl | chlorination of a saturated carbon | -95 | -93 |
| O=C(O)c1cc2ccc(C3CC3)cc2o1 + [H][H] -> CC(C)c1ccc2cc(C(=O)O)oc2c1 | opening of the three-membered ring with hydrogen | -153 | -121 |
| O=C(O)c1cc2ccc(C3CC3)cc2o1 + ClCl -> O=C(O)c1cc2ccc(C3CC3)c(Cl)c2o1 + Cl | chlorination of the aromatic ring | -111 | -110 |
| O=C(O)c1cc2ccc(C3CC3)cc2o1 + ClCl -> O=C(O)c1cc2ccc(C3CC3Cl)cc2o1 + Cl | chlorination of a saturated carbon | -115 | -113 |
| O=C(O)c1cc2ccc(C3CC3)cc2o1 + ClCl -> O=C(O)c1cc2ccc(C3(Cl)CC3)cc2o1 + Cl | chlorination of a saturated carbon | -117 | -115 |
| O=C(O)c1cc2ccc(C3CC3)cc2o1 + ClCl -> O=C(O)c1cc2c(Cl)cc(C3CC3)cc2o1 + Cl | chlorination of the aromatic ring | -123 | -121 |
| O=C(O)c1cc2ccc(C3CC3)cc2o1 -> c1cc2ccc(C3CC3)cc2o1 + O=C=O | loss of carbon dioxide | -23 | -68 |
| O=C(O)c1cc2ccc(C3CC3)cc2o1 + O[N+](=O)[O-] -> O=C(O)c1cc2ccc(C3CC3)c([N+](=O)[O-])c2o1 + O | nitration of the aromatic ring with nitric acid | -95 | -90 |
| O=C(O)c1cc2ccc(C3CC3)cc2o1 + O[N+](=O)[O-] -> O=C(O)c1oc2cc(C3CC3)ccc2c1[N+](=O)[O-] + O | nitration of the aromatic ring with nitric acid | -91 | -84 |